Bond strengths (calculated, isolated molecules, 298.15 K, some bonds left out, ±0.5 kcal/mol):

**FC(F)C1CCSCC1**

{"bond": "C-F", "radicals_formed": "fluorine atom, [F] + F[CH]C1CCSCC1", "bond_dissociation_enthalpy_kcal_per_mol": 121.6}
{"bond": "C-C", "radicals_formed": "F[CH]F + [CH]1CCSCC1", "bond_dissociation_enthalpy_kcal_per_mol": 94.9}
{"bond": "C-H", "radicals_formed": "F[C](F)C1CCSCC1 + hydrogen atom, [H]", "bond_dissociation_enthalpy_kcal_per_mol": 101.4}
{"bond": "C-H", "radicals_formed": "FC(F)[C]1CCSCC1 + hydrogen atom, [H]", "bond_dissociation_enthalpy_kcal_per_mol": 98.8}
{"bond": "C-H", "radicals_formed": "FC(F)C1[CH]CSCC1 + hydrogen atom, [H]", "bond_dissociation_enthalpy_kcal_per_mol": 99.1}
{"bond": "C-H", "radicals_formed": "FC(F)C1C[CH]SCC1 + hydrogen atom, [H]", "bond_dissociation_enthalpy_kcal_per_mol": 93.4}

**CON1CCC(N)CC1**

{"bond": "C-O", "radicals_formed": "methyl radical, [CH3] + NC1CCN([O])CC1", "bond_dissociation_enthalpy_kcal_per_mol": 54.1}
{"bond": "N-O", "radicals_formed": "methoxy radical, C[O] + NC1CC[N]CC1", "bond_dissociation_enthalpy_kcal_per_mol": 55.9}
{"bond": "C-N", "radicals_formed": "CON1CC[CH]CC1 + amino radical, [NH2]", "bond_dissociation_enthalpy_kcal_per_mol": 86.7}
{"bond": "C-H", "radicals_formed": "[CH2]ON1CCC(N)CC1 + hydrogen atom, [H]", "bond_dissociation_enthalpy_kcal_per_mol": 96.4}
{"bond": "C-H", "radicals_formed": "CON1[CH]CC(N)CC1 + hydrogen atom, [H]", "bond_dissociation_enthalpy_kcal_per_mol": 95.0}
{"bond": "C-H", "radicals_formed": "CON1C[CH]C(N)CC1 + hydrogen atom, [H]", "bond_dissociation_enthalpy_kcal_per_mol": 100.7}
{"bond": "C-H", "radicals_formed": "CON1CC[C](N)CC1 + hydrogen atom, [H]", "bond_dissociation_enthalpy_kcal_per_mol": 91.3}
{"bond": "N-H", "radicals_formed": "CON1CCC([NH])CC1 + hydrogen atom, [H]", "bond_dissociation_enthalpy_kcal_per_mol": 100.9}

**CC(=O)Nc1nccc(C2CC2)n1**

{"bond": "C-C", "radicals_formed": "methyl radical, [CH3] + O=[C]Nc1nccc(C2CC2)n1", "bond_dissociation_enthalpy_kcal_per_mol": 88.1}
{"bond": "C-N", "radicals_formed": "acetyl radical, C[C]=O + [NH]c1nccc(C2CC2)n1", "bond_dissociation_enthalpy_kcal_per_mol": 92.0}
{"bond": "C-N", "radicals_formed": "CC([NH])=O + [c]1nccc(C2CC2)n1", "bond_dissociation_enthalpy_kcal_per_mol": 112.5}
{"bond": "C-C", "radicals_formed": "CC(=O)Nc1n[c]ccn1 + [CH]1CC1", "bond_dissociation_enthalpy_kcal_per_mol": 112.1}
{"bond": "C-H", "radicals_formed": "[CH2]C(=O)Nc1nccc(C2CC2)n1 + hydrogen atom, [H]", "bond_dissociation_enthalpy_kcal_per_mol": 98.0}
{"bond": "N-H", "radicals_formed": "CC(=O)[N]c1nccc(C2CC2)n1 + hydrogen atom, [H]", "bond_dissociation_enthalpy_kcal_per_mol": 106.7}
{"bond": "C-H", "radicals_formed": "CC(=O)Nc1n[c]cc(C2CC2)n1 + hydrogen atom, [H]", "bond_dissociation_enthalpy_kcal_per_mol": 107.1}
{"bond": "C-H", "radicals_formed": "CC(=O)Nc1nc[c]c(C2CC2)n1 + hydrogen atom, [H]", "bond_dissociation_enthalpy_kcal_per_mol": 115.7}
{"bond": "C-H", "radicals_formed": "CC(=O)Nc1nccc([C]2CC2)n1 + hydrogen atom, [H]", "bond_dissociation_enthalpy_kcal_per_mol": 102.3}
{"bond": "C-H", "radicals_formed": "CC(=O)Nc1nccc(C2[CH]C2)n1 + hydrogen atom, [H]", "bond_dissociation_enthalpy_kcal_per_mol": 110.5}

**CC(=O)C=NOC(=O)Cc1ccc([N+](=O)[O-])cc1**

{"bond": "C-C", "radicals_formed": "methyl radical, [CH3] + O=[C]C=NOC(=O)Cc1ccc([N+](=O)[O-])cc1", "bond_dissociation_enthalpy_kcal_per_mol": 89.0}
{"bond": "C-C", "radicals_formed": "acetyl radical, C[C]=O + [CH]=NOC(=O)Cc1ccc([N+](=O)[O-])cc1", "bond_dissociation_enthalpy_kcal_per_mol": 89.1}
{"bond": "N-O", "radicals_formed": "CC(=O)C=[N] + [O]C(=O)Cc1ccc([N+](=O)[O-])cc1", "bond_dissociation_enthalpy_kcal_per_mol": 51.0}
{"bond": "C-O", "radicals_formed": "CC(=O)C=N[O] + O=[C]Cc1ccc([N+](=O)[O-])cc1", "bond_dissociation_enthalpy_kcal_per_mol": 70.7}
{"bond": "C-C", "radicals_formed": "CC(=O)C=NO[C]=O + [CH2]c1ccc([N+](=O)[O-])cc1", "bond_dissociation_enthalpy_kcal_per_mol": 78.2}
{"bond": "C-C", "radicals_formed": "[CH2]C(=O)ON=CC(C)=O + O=[N+]([O-])c1cc[c]cc1", "bond_dissociation_enthalpy_kcal_per_mol": 98.3}
{"bond": "C-H", "radicals_formed": "[CH2]C(=O)C=NOC(=O)Cc1ccc([N+](=O)[O-])cc1 + hydrogen atom, [H]", "bond_dissociation_enthalpy_kcal_per_mol": 95.9}
{"bond": "C-H", "radicals_formed": "CC(=O)[C]=NOC(=O)Cc1ccc([N+](=O)[O-])cc1 + hydrogen atom, [H]", "bond_dissociation_enthalpy_kcal_per_mol": 105.2}
{"bond": "C-H", "radicals_formed": "CC(=O)C=NOC(=O)[CH]c1ccc([N+](=O)[O-])cc1 + hydrogen atom, [H]", "bond_dissociation_enthalpy_kcal_per_mol": 84.3}
{"bond": "C-H", "radicals_formed": "CC(=O)C=NOC(=O)Cc1[c]cc([N+](=O)[O-])cc1 + hydrogen atom, [H]", "bond_dissociation_enthalpy_kcal_per_mol": 113.5}
{"bond": "C-H", "radicals_formed": "CC(=O)C=NOC(=O)Cc1c[c]c([N+](=O)[O-])cc1 + hydrogen atom, [H]", "bond_dissociation_enthalpy_kcal_per_mol": 115.7}